Deprotonation enthalpies (calculated, gas phase, 298.15 K, ±0.02 eV)

CSN1CCC(OC(C)=O)C1:

| ion formed | atom | deprotonation enthalpy (eV) |
| --- | --- | --- |
| [CH2-]C(=O)OC1CCN(SC)C1 | C | 15.776 |

NCc1cccc(C2CC2)c1CN:

| ion formed | atom | deprotonation enthalpy (eV) |
| --- | --- | --- |
| [NH-]Cc1c(CN)cccc1C1CC1 | N | 16.597 |
| [NH-]Cc1cccc(C2CC2)c1CN | N | 16.602 |

CSCC(=O)c1cccc(C(=O)O)c1:

| ion formed | atom | deprotonation enthalpy (eV) |
| --- | --- | --- |
| CSCC(=O)c1cccc(C(=O)[O-])c1 | O | 14.482 |
| CS[CH-]C(=O)c1cccc(C(=O)O)c1 | C | 15.032 |

CC(=O)Oc1cc(Cl)[nH]n1:

| ion formed | atom | deprotonation enthalpy (eV) |
| --- | --- | --- |
| CC(=O)Oc1cc(Cl)[n-]n1 | N | 14.481 |
| [CH2-]C(=O)Oc1cc(Cl)[nH]n1 | C | 15.626 |

CNC(=O)COP(=O)(O)O:

| ion formed | atom | deprotonation enthalpy (eV) |
| --- | --- | --- |
| CNC(=O)COP(=O)([O-])O | O | 13.822 |

C#Cc1cccc(NCC=O)c1:

| ion formed | atom | deprotonation enthalpy (eV) |
| --- | --- | --- |
| C#Cc1cccc(N[CH-]C=O)c1 | C | 15.146 |
| C#Cc1cccc([N-]CC=O)c1 | N | 15.265 |
| [C-]#Cc1cccc(NCC=O)c1 | C | 16.061 |